## Computed proton affinities of CN(C)C(C)(C)CC=O (isolated molecules, 298.15 K, ±0.02 eV)

| ion formed | atom | proton affinity (eV) |
| --- | --- | --- |
| C[NH+](C)C(C)(C)CC=O | N | 10.284 |